Enthalpies of homolysis, computed (gas phase, 298.15 K, from a machine-learned potential, ±0.5 kcal/mol):

OCC1=CCCC1:

bond: radicals formed | enthalpy of homolysis (kcal/mol)
C-O: hydroxyl radical, [OH] + [CH2]C1=CCCC1 | 79.0
C-H: O[CH]C1=CCCC1 + hydrogen atom, [H] | 80.6
C-H: OCC1=C[CH]CC1 + hydrogen atom, [H] | 84.0
C-H: OCC1=CCC[CH]1 + hydrogen atom, [H] | 85.5
C-H: OCC1=CC[CH]C1 + hydrogen atom, [H] | 96.8
C-C: [CH2]O + [C]1=CCCC1 | 101.5
O-H: [O]CC1=CCCC1 + hydrogen atom, [H] | 105.3
C-H: OCC1=[C]CCC1 + hydrogen atom, [H] | 113.9

OCC1=CCCC1CF:

C-C: OCC1=CCC[CH]1 + [CH2]F | 78.5
C-O: hydroxyl radical, [OH] + [CH2]C1=CCCC1CF | 80.4
C-H: O[CH]C1=CCCC1CF + hydrogen atom, [H] | 80.8
C-H: OCC1=C[CH]CC1CF + hydrogen atom, [H] | 84.8
C-H: OCC1=CCC[C]1CF + hydrogen atom, [H] | 85.8
C-H: OCC1=CC[CH]C1CF + hydrogen atom, [H] | 97.3
C-H: OCC1=CCCC1[CH]F + hydrogen atom, [H] | 100.3
C-C: [CH2]O + FCC1[C]=CCC1 | 102.6
O-H: [O]CC1=CCCC1CF + hydrogen atom, [H] | 106.1
C-F: [CH2]C1CCC=C1CO + fluorine atom, [F] | 114.0
C-H: OCC1=[C]CCC1CF + hydrogen atom, [H] | 114.1

OCC1=CCCC1F:

C-O: hydroxyl radical, [OH] + [CH2]C1=CCCC1F | 80.0
C-H: O[CH]C1=CCCC1F + hydrogen atom, [H] | 81.0
C-H: OCC1=C[CH]CC1F + hydrogen atom, [H] | 85.1
C-H: OCC1=CCC[C]1F + hydrogen atom, [H] | 88.5
C-H: OCC1=CC[CH]C1F + hydrogen atom, [H] | 98.3
C-F: OCC1=CCC[CH]1 + fluorine atom, [F] | 100.9
C-C: [CH2]O + FC1[C]=CCC1 | 103.0
O-H: [O]CC1=CCCC1F + hydrogen atom, [H] | 105.4
C-H: OCC1=[C]CCC1F + hydrogen atom, [H] | 113.8

OCC1=CCCC1c1ccc(F)cc1:

C-H: OCC1=CCC[C]1c1ccc(F)cc1 + hydrogen atom, [H] | 79.3
C-O: hydroxyl radical, [OH] + [CH2]C1=CCCC1c1ccc(F)cc1 | 79.8
C-H: O[CH]C1=CCCC1c1ccc(F)cc1 + hydrogen atom, [H] | 80.7
C-H: OCC1=C[CH]CC1c1ccc(F)cc1 + hydrogen atom, [H] | 84.2
C-C: OCC1=CCC[CH]1 + Fc1cc[c]cc1 | 89.8
C-H: OCC1=CC[CH]C1c1ccc(F)cc1 + hydrogen atom, [H] | 97.2
C-C: [CH2]O + Fc1ccc(C2[C]=CCC2)cc1 | 102.4
O-H: [O]CC1=CCCC1c1ccc(F)cc1 + hydrogen atom, [H] | 105.4
C-H: OCC1=CCCC1c1[c]cc(F)cc1 + hydrogen atom, [H] | 113.1
C-H: OCC1=[C]CCC1c1ccc(F)cc1 + hydrogen atom, [H] | 113.7
C-H: OCC1=CCCC1c1c[c]c(F)cc1 + hydrogen atom, [H] | 114.9
C-F: OCC1=CCCC1c1cc[c]cc1 + fluorine atom, [F] | 126.6